## Isomers (computed, gas phase, 298.15 K)

### C5H6FNO2S (±0.5 kcal/mol)

| isomer | enthalpy above the lowest of these (kcal/mol) |
| --- | --- |
| CS(=O)(=O)c1c[nH]c(F)c1 | 0.0 |
| CS(=O)(=O)c1[nH]ccc1F | 1.9 |

### C18H24N2S (±0.3 kcal/mol)

| isomer | enthalpy above the lowest of these (kcal/mol) |
| --- | --- |
| C(=N\[C@@H]1CC[C@@H]2CSC[C@@H]21)/c1cnc2c(c1)CCCCC2 | 0.0 |
| C(=N\[C@@H]1CC[C@@H]2CSC[C@H]21)/c1cnc2c(c1)CCCCC2 | 3.0 |
| C(=N/[C@@H]1CC[C@@H]2CSC[C@H]21)/c1cnc2c(c1)CCCCC2 | 8.8 |
| C(=N/[C@@H]1CC[C@H]2CSC[C@@H]21)/c1cnc2c(c1)CCCCC2 | 8.9 |

### C5H9NO2S (±0.19 kcal/mol)

| isomer | enthalpy above the lowest of these (kcal/mol) |
| --- | --- |
| CS[C@@H]1N[C@H]1CC(=O)O | 0.0 |
| CS[C@@H]1N[C@@H]1CC(=O)O | 0.8 |

### C8H13FO2 (±0.2 kcal/mol)

| isomer | enthalpy above the lowest of these (kcal/mol) |
| --- | --- |
| CC(C)(C)COC(=O)/C=C/F | 0.0 |
| CC(C)(C)COC(=O)/C=C\F | 2.6 |

### C12H12O4 (±0.3 kcal/mol)

| isomer | enthalpy above the lowest of these (kcal/mol) |
| --- | --- |
| CC(=O)O/C=C\[C@@H](C=O)Oc1ccccc1 | 0.0 |
| CC(=O)O/C=C/[C@@H](C=O)Oc1ccccc1 | 0.5 |

### C8H13NO3 (±0.2 kcal/mol)

| isomer | enthalpy above the lowest of these (kcal/mol) |
| --- | --- |
| CC(C)(C)/C=C/C(=O)C[N+](=O)[O-] | 0.0 |
| CC(C)(C)/C=C\C(=O)C[N+](=O)[O-] | 5.7 |

### C4H5F3O2S (±0.5 kcal/mol)

| isomer | enthalpy above the lowest of these (kcal/mol) |
| --- | --- |
| O=C(O)CSCC(F)(F)F | 0.0 |
| O=C[C@@H](S)COC(F)(F)F | 22.4 |
| O=C[C@@H](CS)OC(F)(F)F | 22.9 |
| O/C(=C\S)COC(F)(F)F | 24.7 |
| O[C@@H](/C=C/S)OC(F)(F)F | 25.7 |
| FC(F)(F)O/C=C\OCS | 43.0 |

### C6H11BO3 (±0.5 kcal/mol)

| isomer | enthalpy above the lowest of these (kcal/mol) |
| --- | --- |
| O=COB(O)C1CCCC1 | 0.0 |
| OB(O)[C@@H]1CCC=C[C@H]1O | 0.8 |
| CC(=O)C/C=C/CB(O)O | 1.7 |
| CC(=O)[C@@H]1CC[C@H]1B(O)O | 7.5 |
| O=C(CB(O)O)CC1CC1 | 9.1 |
| OB(O)[C@@H]1C[C@@H]2CCO[C@@H]21 | 16.6 |
| OCCC1=C[C@@H](B(O)O)C1 | 28.4 |
| C=CC/C=C/OCB(O)O | 30.7 |
| OB(O)/C=C\OCC1CC1 | 30.8 |
| CC#C[C@@H](CO)CB(O)O | 30.9 |
| C=CCO[C@@H](C=C)B(O)O | 34.2 |
| C#CCC[C@@H](CO)B(O)O | 35.8 |